Calculated positions (pm) and forces (nN, ±0.014), distorted molecules. Atoms in the order of the SMILES, hydrogens last

## CC(C)COC(=O)/C=C/C(F)F

Energy above the relaxed shape: 43 zJ

atom	x (pm)	y (pm)	z (pm)	Fx (nN)	Fy (nN)	Fz (nN)
C1	-135.3	43.0	-346.7	0.031	-0.936	-1.520
C2	-95.9	86.1	-207.7	3.033	-1.363	-1.115
C3	-209.0	140.7	-131.6	-1.333	4.175	-0.202
C4	-34.5	-36.1	-140.2	0.445	0.787	1.118
O5	15.3	11.0	-9.8	0.092	-1.556	-0.793
C6	68.9	-87.4	64.1	0.100	-0.275	1.685
O7	77.1	-204.6	35.3	-0.270	0.807	-0.712
C8	115.3	-34.7	196.3	-0.334	2.438	-1.467
C9	175.1	-109.7	286.0	-0.064	-0.495	1.126
C10	223.7	-54.4	415.9	-0.052	-2.383	-0.224
F11	354.7	-81.6	428.3	1.323	-0.025	-0.050
F12	163.6	-119.4	518.9	-0.561	-0.209	0.229
H13	-49.5	2.1	-404.9	-0.849	0.356	0.759
H14	-215.1	-33.8	-345.7	0.616	0.513	0.140
H15	-173.0	127.8	-402.3	-0.252	0.287	-0.283
H16	-16.1	163.0	-217.1	-0.611	-0.654	0.196
H17	-289.3	72.3	-121.7	-1.182	-1.399	0.351
H18	-252.7	230.6	-185.8	0.840	-1.553	0.925
H19	-178.0	176.7	-33.9	-0.124	-0.174	0.213
H20	-110.3	-113.3	-120.4	0.476	0.247	-0.284
H21	51.9	-79.7	-194.0	-0.966	0.387	0.234
H22	106.0	73.2	212.9	-0.173	-0.659	-0.196
H23	185.1	-215.6	270.2	0.292	-0.415	0.070
H24	210.0	48.7	432.3	-0.480	2.099	-0.199

## C#C/C=C/N[C@@H](C=C)CCl

Energy above the relaxed shape: 149 zJ

atom	x (pm)	y (pm)	z (pm)	Fx (nN)	Fy (nN)	Fz (nN)
C1	-314.1	206.6	-234.0	-0.340	0.104	-0.120
C2	-235.7	149.8	-164.5	0.566	-0.149	-0.128
C3	-138.7	87.8	-87.7	-1.325	-1.998	5.002
C4	-11.6	80.3	-117.9	6.396	1.116	-3.568
N5	97.5	23.5	-49.6	-3.342	-1.425	1.542
C6	76.3	-10.2	93.6	1.373	-1.094	-3.629
C7	-1.5	-140.1	116.1	2.514	5.516	1.793
C8	-37.5	-224.7	27.8	0.800	-3.303	-8.124
C9	212.6	-17.7	157.9	1.066	-5.635	-2.389
Cl10	309.9	122.7	150.7	1.100	2.276	-0.520
H11	-383.1	255.2	-292.6	-1.633	1.120	-1.366
H12	-166.5	46.7	11.7	-0.293	0.439	-1.352
H13	25.2	124.7	-213.7	-0.915	-0.639	1.231
H14	186.8	64.4	-65.5	0.419	0.694	-0.617
H15	26.1	72.9	132.0	-1.962	1.955	1.892
H16	-27.7	-146.6	216.3	-0.817	-0.962	2.931
H17	-81.6	-321.0	46.3	-0.649	0.096	0.546
H18	-5.9	-209.3	-83.9	-1.057	-0.243	3.548
H19	207.5	-44.0	259.9	-0.544	-0.618	1.774
H20	268.3	-106.5	104.4	-1.354	2.752	1.554